## Enthalpies of homolysis (computed, isolated molecules, 298.15 K, ±2 kJ/mol)

### N#CCc1cc(C(F)F)on1

bond: radicals formed | enthalpy of homolysis (kJ/mol)
C-H: N#C[CH]c1cc(C(F)F)on1 + hydrogen atom, [H] | 359.8
C-H: N#CCc1cc([C](F)F)on1 + hydrogen atom, [H] | 396.4
C-C: [CH2]C#N + FC(F)c1c[c]no1 | 417.8
C-F: N#CCc1cc([CH]F)on1 + fluorine atom, [F] | 442.6
C-C: [C]#N + [CH2]c1cc(C(F)F)on1 | 454.8
C-C: N#CCc1c[c]on1 + F[CH]F | 457.0
C-H: N#CCc1[c]c(C(F)F)on1 + hydrogen atom, [H] | 515.8

### ON=CC1NCCN1

N-O: hydroxyl radical, [OH] + [N]=CC1NCCN1 | 257.9
C-H: ON=C[C]1NCCN1 + hydrogen atom, [H] | 299.8
O-H: [O]N=CC1NCCN1 + hydrogen atom, [H] | 351.4
C-C: [CH]=NO + [CH]1NCCN1 | 377.8
C-H: ON=CC1N[CH]CN1 + hydrogen atom, [H] | 386.9
N-H: ON=CC1[N]CCN1 + hydrogen atom, [H] | 391.8
C-H: ON=[C]C1NCCN1 + hydrogen atom, [H] | 442.5

### CN=C([SiH3])CC#N

C-N: methyl radical, [CH3] + [N]=C([SiH3])CC#N | 293.1
C-C: CN=[C][SiH3] + [CH2]C#N | 300.8
C-Si: CN=[C]CC#N + [SiH3] | 335.9
C-H: CN=C([SiH3])[CH]C#N + hydrogen atom, [H] | 356.0
C-H: [CH2]N=C([SiH3])CC#N + hydrogen atom, [H] | 364.1
Si-H: CN=C([SiH2])CC#N + hydrogen atom, [H] | 375.9
C-C: [CH2]C([SiH3])=NC + [C]#N | 451.6

### O=C(CS)c1cccc(S)c1

C-S: [CH2]C(=O)c1cccc(S)c1 + sulfanyl radical, [SH] | 284.3
C-C: O=[C]c1cccc(S)c1 + [CH2]S | 322.2
C-H: O=C([CH]S)c1cccc(S)c1 + hydrogen atom, [H] | 338.4
S-H: O=C(CS)c1cccc([S])c1 + hydrogen atom, [H] | 338.7
S-H: O=C(C[S])c1cccc(S)c1 + hydrogen atom, [H] | 366.6
C-S: O=C(CS)c1c[c]ccc1 + sulfanyl radical, [SH] | 367.2
C-C: O=[C]CS + Sc1c[c]ccc1 | 408.9
C-H: O=C(CS)c1[c]c(S)ccc1 + hydrogen atom, [H] | 468.0
C-H: O=C(CS)c1[c]ccc(S)c1 + hydrogen atom, [H] | 469.7
C-H: O=C(CS)c1c[c]cc(S)c1 + hydrogen atom, [H] | 473.0
C-H: O=C(CS)c1cc[c]c(S)c1 + hydrogen atom, [H] | 473.8